Calculated electron affinities of radicals (gas phase, 298.15 K, ±0.5 kcal/mol)

radical,anion,electron affinity (kcal/mol)
CS(=O)(=O)C1CCN([NH])C1,CS(=O)(=O)C1CCN([NH-])C1,18.2
C#Cc1ccc2c(C[NH])c[nH]c2c1,C#Cc1ccc2c(C[NH-])c[nH]c2c1,23.3
CS(=O)(=O)[C]1CCN(N)C1,CS(=O)(=O)[C-]1CCN(N)C1,45.6
[CH2]S(=O)(=O)C1CCN(N)C1,[CH2-]S(=O)(=O)C1CCN(N)C1,56.7
C#Cc1ccc2c(c1)[N]C=C2CN,C#Cc1ccc2c(CN)c[n-]c2c1,62.8
[C]#Cc1ccc2c(CN)c[nH]c2c1,[C-]#Cc1ccc2c(CN)c[nH]c2c1,69.5